Calculated geometry (gas phase, Å, at the energy minimum):

43
C15H26OS
H 0.68 0.43 3.08
H 0.55 2.08 -1.73
C 0.04 -0.44 2.92
C 0.80 -1.73 3.24
C 0.23 0.17 0.35
H -0.88 -1.44 1.27
H 0.79 3.46 -0.68
C -3.56 -0.69 -2.80
H -1.52 0.16 1.58
H -2.13 1.91 -1.60
C 0.09 1.70 0.34
H 2.05 0.35 1.46
H 2.57 -2.89 2.83
H -1.59 -1.57 -2.99
C -0.28 -0.48 -0.95
H 0.32 -0.15 -1.81
H -0.76 -0.36 3.65
H -0.97 1.96 0.23
C -0.59 -0.41 1.52
C 1.74 -0.12 0.53
S 2.13 -1.88 0.76
H 0.40 2.08 1.32
H 3.65 0.26 -0.37
C -2.31 -1.35 -2.21
H -2.36 -0.21 -0.40
C -1.75 -0.25 -1.30
H 2.36 0.05 -1.54
O -3.34 0.72 -2.74
H 0.97 -1.78 4.32
C 0.92 2.38 -0.75
H 0.16 -2.58 2.99
H 2.97 2.44 -1.43
C 2.15 -1.92 2.56
C -2.06 0.97 -2.15
H -1.30 1.08 -2.94
H -2.54 -2.27 -1.68
C 2.60 0.50 -0.57
H -3.74 -0.98 -3.83
H 2.86 -1.16 2.90
H 2.78 2.44 0.31
C 2.39 2.01 -0.62
H -4.45 -0.92 -2.21
H -0.10 -1.55 -0.85

Structure: C1CC[C@@]2(C[C@@H]3CCOC3)CCCC[C@@H]2SC1

43
C15H26OS
H 1.11 -0.67 -2.93
H -0.26 -1.95 1.02
C 1.50 0.86 -1.39
C 1.21 0.41 -2.82
C 0.36 -1.18 0.56
O 2.31 0.83 -3.62
C -0.54 -0.05 0.01
C -1.52 0.50 1.08
H 1.15 -1.96 3.31
C -1.37 -0.59 -1.17
H 0.66 1.70 0.37
C 3.14 1.72 -2.87
H -3.90 -0.05 -0.30
C 1.47 -0.77 1.54
H 3.41 2.56 -3.51
H -3.33 0.04 2.13
H -1.98 1.40 0.65
H 1.66 2.95 -1.90
H -2.05 -2.47 -0.34
C -3.43 -0.91 0.18
H 2.35 -1.38 1.35
H -4.23 -1.59 0.47
C -2.47 -1.57 -0.79
H -0.37 1.82 -1.02
H -1.83 0.26 -1.68
C -2.67 -0.46 1.42
H 1.77 0.26 1.35
C 0.30 1.14 -0.49
H -1.00 -1.07 3.35
H -0.19 -0.05 4.50
H -0.69 -1.05 -1.89
H -2.99 -1.89 -1.69
S -0.75 1.17 2.59
H 1.93 -0.42 3.60
H 2.16 0.12 -0.92
H 0.82 -1.66 -0.30
C 2.33 2.12 -1.66
H 0.29 0.88 -3.19
H 4.06 1.19 -2.58
C 1.14 -0.90 3.03
H 2.94 2.41 -0.81
C -0.22 -0.33 3.45
H -2.28 -1.35 1.92

Structure: C1CC[C@@]2(C[C@@H]3CCOC3)CCCC[C@H]2SC1